Bond lengths and angles, calculated (gas phase, atoms numbered as in the SMILES, hydrogens last)

N#C[C@H]1C=C[C@H](Cl)C=C1

bond: length (Å)
N1#C2: 1.156
C2-C3: 1.472
C3-C4: 1.504
C4=C5: 1.331
C5-C6: 1.488
C6-Cl7: 1.815
C6-C8: 1.489
C8=C9: 1.330
C9-C3: 1.504

angle: value (degrees)
N1-C2-C3: 179.8
C2-C3-C4: 110.1
C2-C3-C9: 110.2
C4-C3-C9: 113.3
C3-C4-C5: 123.1
C4-C5-C6: 123.2
C5-C6-Cl7: 108.7
C5-C6-C8: 114.1
Cl7-C6-C8: 108.7
C6-C8-C9: 123.2
C8-C9-C3: 123.1

N#C[C@H]1C=C[C@@H](N)C=C1

bond: length (Å)
N1#C2: 1.156
C2-C3: 1.472
C3-C4: 1.506
C4=C5: 1.331
C5-C6: 1.498
C6-N7: 1.468
C6-C8: 1.502
C8=C9: 1.331
C9-C3: 1.505

angle: value (degrees)
N1-C2-C3: 179.8
C2-C3-C4: 110.1
C2-C3-C9: 110.1
C4-C3-C9: 113.1
C3-C4-C5: 123.1
C4-C5-C6: 124.4
C5-C6-N7: 108.2
C5-C6-C8: 112.1
N7-C6-C8: 113.4
C6-C8-C9: 124.6
C8-C9-C3: 122.7

N#C[C@H]1C=C[C@H](N)C=C1

bond: length (Å)
N1#C2: 1.156
C2-C3: 1.473
C3-C4: 1.505
C4=C5: 1.331
C5-C6: 1.501
C6-N7: 1.468
C6-C8: 1.497
C8=C9: 1.331
C9-C3: 1.505

angle: value (degrees)
N1-C2-C3: 179.7
C2-C3-C4: 110.3
C2-C3-C9: 110.4
C4-C3-C9: 113.1
C3-C4-C5: 122.8
C4-C5-C6: 124.6
C5-C6-N7: 113.4
C5-C6-C8: 112.1
N7-C6-C8: 108.4
C6-C8-C9: 124.4
C8-C9-C3: 123.1